**Conformers, calculated (isolated molecules, atoms numbered as in the SMILES, hydrogens last, ±0.1 kcal/mol)**

CCN1CS[C@@H]2CC[C@@H]3CC[C@@H](OC(F)(F)F)[C@H](OC)C[C@]32C1:

| conformer | shape | relative energy (kcal/mol) |
| --- | --- | --- |
| 1 | C1-C2-N3-C4 -65°; C11-C12-O13-C14 -160°; C12-O13-C14-F15 -80°; C12-C18-O19-C20 160°; C2 on N3 equatorial; C7 on C6 axial; C21 on C22 axial; C9 on C22 equatorial | 0.00 |
| 2 | C1-C2-N3-C4 70°; C11-C12-O13-C14 -102°; C12-O13-C14-F15 -63°; C12-C18-O19-C20 149°; C2 on N3 axial; C7 on C6 axial; C21 on C22 axial; C9 on C22 equatorial | 1.12 |
| 3 | C1-C2-N3-C4 71°; C11-C12-O13-C14 -118°; C12-O13-C14-F15 60°; C12-C18-O19-C20 139°; C2 on N3 axial; C7 on C6 axial; C21 on C22 axial; C9 on C22 equatorial | 1.14 |
| 4 | C1-C2-N3-C4 80°; C11-C12-O13-C14 -114°; C12-O13-C14-F15 60°; C12-C18-O19-C20 72°; C2 on N3 axial; C7 on C6 axial; C21 on C22 axial; C9 on C22 equatorial | 2.68 |
| 5 | C1-C2-N3-C4 -69°; C11-C12-O13-C14 -113°; C12-O13-C14-F15 -61°; C12-C18-O19-C20 98°; C2 on N3 equatorial; C7 on C6 axial; C21 on C22 axial; C9 on C22 equatorial | 3.11 |

CCN1CS[C@@H]2CC[C@@H]3CC[C@H](OC(F)(F)F)[C@@H](OC)C[C@]32C1:

| conformer | shape | relative energy (kcal/mol) |
| --- | --- | --- |
| 1 | C1-C2-N3-C4 -167°; C11-C12-O13-C14 123°; C12-O13-C14-F15 179°; C12-C18-O19-C20 -72°; C2 on N3 equatorial; C7 on C6 axial; C21 on C22 axial; C9 on C22 equatorial | 0.00 |
| 2 | C1-C2-N3-C4 64°; C11-C12-O13-C14 136°; C12-O13-C14-F15 177°; C12-C18-O19-C20 -155°; C2 on N3 equatorial; C7 on C6 axial; C21 on C22 axial; C9 on C22 equatorial | 0.46 |
| 3 | C1-C2-N3-C4 -166°; C11-C12-O13-C14 106°; C12-O13-C14-F15 -177°; C12-C18-O19-C20 -107°; C2 on N3 equatorial; C7 on C6 axial; C21 on C22 axial; C9 on C22 equatorial | 0.77 |
| 4 | C1-C2-N3-C4 -165°; C11-C12-O13-C14 146°; C12-O13-C14-F15 -60°; C12-C18-O19-C20 -154°; C2 on N3 equatorial; C7 on C6 axial; C21 on C22 axial; C9 on C22 equatorial | 1.15 |
| 5 | C1-C2-N3-C4 -70°; C11-C12-O13-C14 97°; C12-O13-C14-F15 -175°; C12-C18-O19-C20 -77°; C2 on N3 equatorial; C7 on C6 axial; C21 on C22 axial; C9 on C22 equatorial | 1.67 |

CC(=O)[C@@H]1CCC[C@@H]1C(=O)O:

| conformer | shape | relative energy (kcal/mol) |
| --- | --- | --- |
| 1 | C1-C2-C4-C5 -96°; C7-C8-C9-O10 -146°; C8-C9-O11-H23 178° | 0.00 |
| 2 | C1-C2-C4-C5 -170°; C7-C8-C9-O10 150°; C8-C9-O11-H23 -176° | 1.83 |
| 3 | C1-C2-C4-C5 -141°; C7-C8-C9-O10 168°; C8-C9-O11-H23 -177° | 2.51 |
| 4 | C1-C2-C4-C5 39°; C7-C8-C9-O10 -34°; C8-C9-O11-H23 175° | 2.81 |
| 5 | C1-C2-C4-C5 -82°; C7-C8-C9-O10 121°; C8-C9-O11-H23 -9°; hydrogen bond O11-H···O3 1.78 Å | 3.33 |